Geometry, computed (isolated molecules, Å, at the energy minimum):

**C=C[C@H]1C[C@H](CN)CO1, C7H13NO**

22
C=C[C@H]1C[C@H](CN)CO1 C7H13NO
H 3.89 -0.65 0.45
C -2.38 -0.16 -1.90
H -3.14 -0.85 -0.07
H 0.41 -0.93 -0.59
C 0.60 -0.21 0.22
C 1.90 -0.56 0.92
H -1.00 -1.16 1.39
C -2.45 -0.18 -0.57
H 1.80 -1.55 1.39
H -2.26 1.24 0.99
H -3.01 -0.80 -2.50
C -1.60 0.67 0.33
C -0.61 -0.18 1.14
H -1.70 0.51 -2.41
N 3.02 -0.47 -0.02
C 0.57 1.20 -0.35
H 2.92 -1.18 -0.74
H 1.12 1.89 0.31
O -0.80 1.59 -0.41
H 2.08 0.16 1.71
H 0.99 1.27 -1.35
H -0.35 0.34 2.07

Rotational constants (GHz): 3.229, 0.955, 0.939

**C=C[C@H]1C[C@@H](CN)CO1, C7H13NO**

22
C=C[C@H]1C[C@@H](CN)CO1 C7H13NO
H 0.25 -3.03 0.44
H 0.62 3.62 -2.08
H 1.51 -1.20 -0.69
H 1.11 -2.41 -1.72
N 0.74 -1.66 -1.15
C 0.47 -0.56 1.66
C -1.18 0.13 0.09
C -0.67 -1.13 0.81
C -0.19 -2.21 -0.15
H -1.33 -0.07 -0.97
H 0.73 1.19 -1.73
C -0.08 1.19 0.30
H -0.41 1.94 1.02
H -1.05 -2.61 -0.68
H -0.04 3.83 -0.37
C 0.37 1.85 -0.95
C 0.32 3.17 -1.14
H -1.43 -1.57 1.45
H 1.26 -1.28 1.88
H -2.12 0.48 0.51
O 1.03 0.48 0.87
H 0.09 -0.15 2.60

Rotational constants (GHz): 2.813, 1.158, 1.040

**C=C[C@H]1C[C@@H](CO)CO1, C7H12O2**

21
C=C[C@H]1C[C@@H](CO)CO1 C7H12O2
H 2.20 -0.70 -2.38
H 1.48 2.01 -0.38
H -2.03 1.30 2.96
C 0.88 1.26 -0.90
H 0.94 1.44 -1.97
H -0.47 -1.32 -0.03
H -0.13 1.26 1.52
H -3.65 0.62 2.38
H -2.63 -0.00 0.24
H 0.55 -1.05 1.38
C -0.60 0.68 0.71
H 0.48 -1.06 -2.26
C 1.43 -1.07 -1.71
C 0.19 -0.60 0.46
H 1.12 -2.77 -0.83
H 2.27 -0.14 0.01
C -2.04 0.47 1.02
C -2.61 0.81 2.18
O 1.81 -2.39 -1.38
C 1.31 -0.16 -0.50
O -0.48 1.40 -0.51

Rotational constants (GHz): 3.393, 0.907, 0.778

**C=C[C@H]1C[C@H](Cc2ccccc2)CO1, C13H16O**

30
C=C[C@H]1C[C@H](Cc2ccccc2)CO1 C13H16O
C -1.27 -0.19 0.72
C 2.35 2.54 1.35
C -2.27 -1.36 0.70
C 1.11 1.45 -0.43
C -0.18 1.18 -1.15
H 0.00 1.16 -2.23
H 2.37 3.23 2.18
H -0.46 -0.35 1.43
C 3.47 0.98 -0.10
C -1.46 -3.66 0.10
C 3.51 1.86 0.97
C 2.28 0.78 -0.79
H -1.79 0.73 0.98
H 0.27 2.86 0.95
H -0.11 -0.95 -0.91
H -1.86 -3.56 -0.90
C -2.12 -0.44 -1.45
H 4.43 2.03 1.51
H -1.98 -0.92 -2.42
C -0.82 -0.14 -0.73
C 1.16 2.33 0.65
C -1.60 -2.67 0.98
H -3.07 -1.21 1.42
H -0.88 1.99 -0.96
H -0.96 -4.58 0.36
H -2.70 0.47 -1.59
H 2.26 0.09 -1.63
H 4.36 0.46 -0.40
O -2.85 -1.34 -0.61
H -1.21 -2.78 1.99

Rotational constants (GHz): 1.422, 0.355, 0.336

**C=C[C@H]1C[C@@H](Cc2ccccc2)CO1, C13H16O**

30
C=C[C@H]1C[C@@H](Cc2ccccc2)CO1 C13H16O
H -0.32 -2.73 -4.83
C 0.18 -2.00 -4.21
H 3.09 -1.32 0.40
C 2.08 -1.56 0.07
O 2.11 -1.87 -1.32
H 0.01 -3.13 -2.44
C -0.77 3.26 2.00
C 1.00 -1.23 -1.99
H -0.57 -1.53 -0.54
C -2.66 1.80 1.73
H -0.02 -1.23 1.87
H 1.61 0.53 -0.01
C 0.08 2.16 1.94
H 1.32 -0.20 2.36
H -2.81 3.93 1.95
H -0.36 4.25 2.14
C -1.81 0.71 1.67
C -0.43 0.87 1.77
H -3.73 1.66 1.65
H 1.15 2.30 2.03
H -0.51 0.12 -1.17
H 1.39 -0.39 -2.57
C 0.51 -0.30 1.64
H -2.22 -0.29 1.54
C 0.10 -0.73 -0.87
C 0.36 -2.21 -2.90
C 1.10 -0.41 0.24
H 1.73 -2.43 0.63
H 0.53 -1.10 -4.68
C -2.15 3.08 1.90

Rotational constants (GHz): 1.409, 0.331, 0.296

**C=C[C@H]1C[C@H](Cl)CO1, C6H9ClO**

17
C=C[C@H]1C[C@H](Cl)CO1 C6H9ClO
H 0.92 -1.11 -0.22
C 0.20 0.88 -0.66
H -1.95 -2.89 -1.66
H -0.49 1.64 2.01
C -1.07 -2.40 -1.27
C 0.34 1.01 1.69
O -0.16 -0.28 1.34
C 0.97 1.59 0.43
H 0.71 0.87 -1.62
H -2.13 -0.80 -0.41
H 0.92 2.67 0.39
C 0.02 -0.51 -0.06
Cl 2.71 1.17 0.34
C -1.16 -1.25 -0.59
H 1.05 0.91 2.51
H -0.77 1.36 -0.78
H -0.11 -2.86 -1.44

Rotational constants (GHz): 3.434, 1.032, 0.923